Geometry, computed (isolated molecules, Å, at the energy minimum)

CS[C@@H](C#N)CC(N)=O, C5H8N2OS

17
CS[C@@H](C#N)CC(N)=O
C 0.8469 -2.7022 -0.2452
S 1.0964 -1.0331 0.3772
C -0.5904 -0.3957 0.1725
C -1.5157 -1.1067 1.0535
N -2.2369 -1.6907 1.7447
C -0.5801 1.1040 0.4546
C 0.0512 1.8389 -0.7168
N 0.8377 2.8917 -0.3879
O -0.1872 1.5235 -1.8650
H 1.7996 -3.2158 -0.1467
H 0.5571 -2.6810 -1.2931
H 0.0981 -3.2225 0.3481
H -0.8997 -0.5430 -0.8633
H -1.6065 1.4616 0.5431
H -0.0728 1.3106 1.3971
H 1.1160 3.0644 0.5580
H 1.2862 3.3961 -1.1308

Rotational constants (GHz): 2.009, 0.907, 0.736

CSC[C@@H](C#N)CO, C5H9NOS

17
CSC[C@@H](C#N)CO
C -1.5617 -1.2049 1.9116
S -1.9460 -0.0027 0.6261
C -0.6933 -0.4547 -0.5855
C 0.7115 0.0479 -0.2238
C 1.6986 -0.5573 -1.1249
N 2.4619 -0.9841 -1.8824
C 0.8235 1.5740 -0.3282
O 0.5746 2.0338 -1.6382
H -0.5705 -1.0479 2.3315
H -2.2968 -1.0674 2.7006
H -1.6441 -2.2175 1.5224
H -0.9965 -0.0053 -1.5297
H -0.6941 -1.5371 -0.7089
H 0.9637 -0.2523 0.7953
H 0.0582 2.0148 0.3067
H 1.8047 1.8939 0.0286
H 1.3061 1.7667 -2.2011

Rotational constants (GHz): 2.679, 1.014, 0.829